Calculated bond dissociation enthalpy by substituent (gas phase, 298.15 K, machine-learned potential, ±0.6 kcal/mol):

substituent: molecule; product; bond dissociation enthalpy (kcal/mol)
tert-butyl: CC(=O)Oc1ccc(C(C)(C)C)[nH]1; CC(=O)Oc1c[c]c(C(C)(C)C)[nH]1 + [H]; 119.1
4-methylphenyl: CC(=O)Oc1ccc(-c2ccc(C)cc2)[nH]1; CC(=O)Oc1c[c]c(-c2ccc(C)cc2)[nH]1 + [H]; 119.2
isopropyl: CC(=O)Oc1ccc(C(C)C)[nH]1; CC(=O)Oc1c[c]c(C(C)C)[nH]1 + [H]; 119.4
cyclopropyl: CC(=O)Oc1ccc(C2CC2)[nH]1; CC(=O)Oc1c[c]c(C2CC2)[nH]1 + [H]; 119.4
H: CC(=O)Oc1ccc[nH]1; CC(=O)Oc1c[c]c[nH]1 + [H]; 119.5
acetamido: CC(=O)Nc1ccc(OC(C)=O)[nH]1; CC(=O)Nc1[c]cc(OC(C)=O)[nH]1 + [H]; 120.1
cyano: CC(=O)Oc1ccc(C#N)[nH]1; CC(=O)Oc1c[c]c(C#N)[nH]1 + [H]; 120.7
bromo: CC(=O)Oc1ccc(Br)[nH]1; CC(=O)Oc1c[c]c(Br)[nH]1 + [H]; 120.7
phenoxy: CC(=O)Oc1ccc(Oc2ccccc2)[nH]1; CC(=O)Oc1c[c]c(Oc2ccccc2)[nH]1 + [H]; 120.8